Computed bond strengths (gas phase, 298.15 K, ±0.5 kcal/mol):

COC(C)=NCOC(C)=O:

bond: radicals formed; bond dissociation enthalpy (kcal/mol)
- C-O: methyl radical, [CH3] + CC(=O)OCN=C(C)[O]; 73.8
- C-O: [CH2]N=C(C)OC + CC([O])=O; 80.4
- C-N: COC(C)=[N] + [CH2]OC(C)=O; 82.2
- C-H: COC(C)=N[CH]OC(C)=O + hydrogen atom, [H]; 88.1
- C-C: COC(C)=NCO[C]=O + methyl radical, [CH3]; 94.3
- C-C: CO[C]=NCOC(C)=O + methyl radical, [CH3]; 97.1
- C-H: [CH2]C(=NCOC(C)=O)OC + hydrogen atom, [H]; 97.2
- C-O: methoxy radical, C[O] + C[C]=NCOC(C)=O; 98.5
- C-H: [CH2]C(=O)OCN=C(C)OC + hydrogen atom, [H]; 98.6
- C-O: COC(C)=NC[O] + acetyl radical, C[C]=O; 98.8
- C-H: [CH2]OC(C)=NCOC(C)=O + hydrogen atom, [H]; 99.3

COC(C)=NCOC(F)(F)F:

- C-O: methyl radical, [CH3] + CC([O])=NCOC(F)(F)F; 74.2
- C-N: COC(C)=[N] + [CH2]OC(F)(F)F; 82.2
- C-H: COC(C)=N[CH]OC(F)(F)F + hydrogen atom, [H]; 87.9
- C-O: [CH2]N=C(C)OC + [O]C(F)(F)F; 89.1
- C-C: CO[C]=NCOC(F)(F)F + methyl radical, [CH3]; 96.3
- C-H: [CH2]C(=NCOC(F)(F)F)OC + hydrogen atom, [H]; 96.6
- C-O: methoxy radical, C[O] + C[C]=NCOC(F)(F)F; 97.9
- C-H: [CH2]OC(C)=NCOC(F)(F)F + hydrogen atom, [H]; 99.6
- C-O: COC(C)=NC[O] + F[C](F)F; 102.6
- C-F: COC(C)=NCO[C](F)F + fluorine atom, [F]; 127.6

COC(C)=NCOc1ccccc1:

- C-O: [CH2]N=C(C)OC + phenoxy radical, [O]c1ccccc1; 58.8
- C-O: methyl radical, [CH3] + CC([O])=NCOc1ccccc1; 74.1
- C-N: COC(C)=[N] + [CH2]Oc1ccccc1; 81.0
- C-H: COC(C)=N[CH]Oc1ccccc1 + hydrogen atom, [H]; 87.5
- C-H: [CH2]C(=NCOc1ccccc1)OC + hydrogen atom, [H]; 96.4
- C-C: CO[C]=NCOc1ccccc1 + methyl radical, [CH3]; 96.9
- C-O: methoxy radical, C[O] + C[C]=NCOc1ccccc1; 98.1
- C-H: [CH2]OC(C)=NCOc1ccccc1 + hydrogen atom, [H]; 99.4
- C-O: COC(C)=NC[O] + phenyl radical, [c]1ccccc1; 100.9
- C-H: COC(C)=NCOc1c[c]ccc1 + hydrogen atom, [H]; 112.3
- C-H: COC(C)=NCOc1[c]cccc1 + hydrogen atom, [H]; 113.4
- C-H: COC(C)=NCOc1cc[c]cc1 + hydrogen atom, [H]; 113.6

COC(C)=NCP(C)C:

- C-P: [CH2]N=C(C)OC + C[P]C; 61.9
- C-O: methyl radical, [CH3] + CC([O])=NCP(C)C; 67.7
- C-N: COC(C)=[N] + [CH2]P(C)C; 74.7
- C-P: COC(C)=NC[P]C + methyl radical, [CH3]; 74.8
- C-H: COC(C)=N[CH]P(C)C + hydrogen atom, [H]; 86.4
- C-C: CO[C]=NCP(C)C + methyl radical, [CH3]; 94.7
- C-H: [CH2]C(=NCP(C)C)OC + hydrogen atom, [H]; 95.4
- C-O: methoxy radical, C[O] + C[C]=NCP(C)C; 95.7
- C-H: [CH2]P(C)CN=C(C)OC + hydrogen atom, [H]; 97.6
- C-H: [CH2]OC(C)=NCP(C)C + hydrogen atom, [H]; 98.9

COC(C)=NCS:

- C-S: [CH2]N=C(C)OC + sulfanyl radical, [SH]; 64.2
- C-O: methyl radical, [CH3] + CC([O])=NCS; 71.5
- C-N: COC(C)=[N] + [CH2]S; 74.2
- C-H: COC(C)=N[CH]S + hydrogen atom, [H]; 84.8
- S-H: COC(C)=NC[S] + hydrogen atom, [H]; 87.4
- C-H: [CH2]C(=NCS)OC + hydrogen atom, [H]; 96.1
- C-C: CO[C]=NCS + methyl radical, [CH3]; 96.1
- C-O: methoxy radical, C[O] + C[C]=NCS; 97.5
- C-H: [CH2]OC(C)=NCS + hydrogen atom, [H]; 99.2

COC(C)=NCS(C)=O:

- C-S: [CH2]N=C(C)OC + C[S]=O; 45.5
- C-S: COC(C)=NC[S]=O + methyl radical, [CH3]; 56.2
- C-O: methyl radical, [CH3] + CC([O])=NCS(C)=O; 72.6
- C-N: COC(C)=[N] + [CH2]S(C)=O; 82.2
- C-H: COC(C)=N[CH]S(C)=O + hydrogen atom, [H]; 90.6
- C-H: [CH2]C(=NCS(C)=O)OC + hydrogen atom, [H]; 96.1
- C-C: CO[C]=NCS(C)=O + methyl radical, [CH3]; 98.0
- C-H: [CH2]OC(C)=NCS(C)=O + hydrogen atom, [H]; 99.2
- C-O: methoxy radical, C[O] + C[C]=NCS(C)=O; 99.3
- C-H: [CH2]S(=O)CN=C(C)OC + hydrogen atom, [H]; 102.0